**Electron affinities of radicals, computed (gas phase, 298.15 K, ±2 kJ/mol)**

radical,anion,electron affinity (kJ/mol)
[O]C(O)CC#CC1COCC1Cl,[O-]C(O)CC#CC1COCC1Cl,288